# Calculated electron affinities of radicals (gas phase, 298.15 K, ±2 kJ/mol)

radical: anion, electron affinity (kJ/mol)
[NH]Cc1cccc(OCCc2ccccc2)c1: [NH-]Cc1cccc(OCCc2ccccc2)c1, 128.4
CN(C)C1CCN(C([NH])=O)C1: CN(C)C1CCN(C([NH-])=O)C1, 246.5
CC(C)COC(=O)[CH]C=O: CC(C)COC(=O)[CH-]C=O, 279.5